## Calculated geometry and vibrations (gas phase, Å, at the energy minimum)

### N#Cc1ccc(C/C(CN)=N/O)cc1, C10H11N3O

25
C10H11N3O
N 0.795 2.051 -1.258
C -0.009 1.246 -2.172
C -0.615 -0.388 2.948
C -1.281 -1.071 1.928
H 2.116 -0.194 -0.975
C -0.696 -1.177 0.676
C 0.270 -0.227 -2.024
N -1.707 -0.170 5.289
O -1.116 -0.504 -3.726
C 0.636 0.181 2.707
H 1.146 0.709 3.500
H 0.781 3.016 -1.556
N -0.268 -1.110 -2.777
H 2.177 0.514 1.257
H -1.211 -1.700 -0.118
H -1.427 -1.260 -4.228
H 1.377 -1.795 -1.162
H -1.089 1.396 -2.077
C 1.211 0.066 1.449
C 1.178 -0.745 -0.949
C -1.219 -0.268 4.244
H 0.240 1.523 -3.197
H 0.404 2.030 -0.326
C 0.556 -0.612 0.422
H -2.249 -1.510 2.123

Frequencies (harmonic, cm-1): 31, 50, 57, 82, 115, 144, 225, 250, 259, 266, 307, 353, 395, 409, 427, 466, 479, 535, 549, 559, 647, 667, 705, 748, 791, 836, 854, 859, 873, 922, 974, 980, 997, 1002, 1042, 1100, 1127, 1179, 1193, 1198, 1218, 1228, 1292, 1306, 1325, 1330, 1360, 1398, 1420, 1445, 1469, 1486, 1546, 1611, 1658, 1666, 1703, 2280, 3011, 3066, 3084, 3124, 3185, 3187, 3208, 3209, 3513, 3599, 3850
Zero-point energy: 125.0 kcal/mol
Entropy at 298.15 K (vibrations below 60 cm^-1 counted as 60): 483.0 J/(mol K)
Rotational constants (GHz): 1.536, 0.335, 0.311

### N#Cc1ccc(C/C(CN)=N\O)cc1, C10H11N3O

25
C10H11N3O
C -0.513 -0.087 -0.617
H 0.545 -0.038 2.131
H 1.023 0.650 -1.919
H -1.657 1.205 0.645
O 1.149 2.982 -0.741
H -0.688 0.814 3.894
H 1.472 -1.560 -2.951
C 0.255 -3.856 -2.364
H -0.661 2.335 3.324
H -1.980 -1.115 0.559
N 0.462 -4.889 -2.846
C -0.003 -2.577 -1.768
H -0.926 2.012 -0.755
C -1.225 -1.213 -0.209
H 1.877 3.604 -0.805
C -0.771 1.259 0.014
C 0.505 1.047 2.249
C 0.385 1.663 0.886
H 1.449 1.373 2.689
N -0.681 1.363 3.045
C 0.465 -0.222 -1.606
C -0.977 -2.455 -0.778
N 1.309 2.486 0.567
C 0.720 -1.456 -2.183
H -1.533 -3.327 -0.464

Frequencies (harmonic, cm-1): 20, 28, 58, 80, 126, 140, 209, 243, 244, 273, 348, 386, 393, 408, 421, 442, 478, 548, 554, 581, 644, 656, 711, 762, 808, 844, 858, 861, 874, 935, 954, 978, 997, 1015, 1043, 1080, 1125, 1177, 1180, 1199, 1218, 1231, 1283, 1313, 1318, 1334, 1357, 1392, 1440, 1447, 1490, 1504, 1546, 1612, 1658, 1662, 1712, 2280, 3030, 3076, 3080, 3139, 3184, 3191, 3208, 3209, 3508, 3596, 3844
Zero-point energy: 125.1 kcal/mol
Entropy at 298.15 K (vibrations below 60 cm^-1 counted as 60): 482.6 J/(mol K)
Rotational constants (GHz): 1.392, 0.349, 0.303

### N#Cc1ccc(C/C(CO)=N/O)cc1, C10H10N2O2

24
C10H10N2O2
H 1.113 1.816 0.412
H 0.122 1.995 3.029
H -2.705 0.246 3.785
C 0.072 -0.495 -2.895
C 0.415 -0.736 -0.134
C 1.502 -0.454 -0.961
H 2.182 -0.113 -2.973
C 1.339 -0.332 -2.335
O 1.255 1.884 1.358
N -1.281 -0.332 2.727
H 0.284 -1.856 1.689
C 0.580 -0.860 1.363
H -0.807 2.130 1.553
H -2.001 -0.909 -2.521
C -0.277 0.133 2.088
C -1.024 -0.782 -2.078
C -0.106 -0.366 -4.313
C 0.034 1.608 2.016
O -2.009 0.718 3.323
H 1.624 -0.701 1.628
C -0.848 -0.897 -0.708
H 2.483 -0.326 -0.524
H -1.695 -1.112 -0.071
N -0.252 -0.260 -5.457

Frequencies (harmonic, cm-1): 32, 50, 56, 88, 115, 144, 219, 254, 261, 303, 310, 353, 389, 410, 426, 471, 485, 527, 548, 560, 647, 664, 706, 751, 806, 838, 860, 863, 926, 974, 981, 994, 997, 1042, 1103, 1126, 1184, 1198, 1214, 1219, 1228, 1293, 1307, 1328, 1357, 1372, 1402, 1410, 1444, 1473, 1484, 1546, 1611, 1658, 1706, 2280, 3043, 3066, 3110, 3122, 3184, 3185, 3209, 3210, 3839, 3849
Zero-point energy: 117.0 kcal/mol
Entropy at 298.15 K (vibrations below 60 cm^-1 counted as 60): 480.8 J/(mol K)
Rotational constants (GHz): 1.539, 0.337, 0.314

### N#Cc1ccc(C/C(CO)=N\O)cc1, C10H10N2O2

24
C10H10N2O2
C -2.375 -0.533 -1.135
H 0.402 0.303 2.277
O 1.213 3.396 0.123
C -0.557 -0.163 0.417
O 2.553 -0.476 1.936
N 2.688 0.518 0.952
C -0.904 -2.357 -0.536
C -1.651 0.312 -0.304
H 0.666 -1.873 0.840
C 1.571 1.075 0.673
H 0.917 1.895 -1.181
C -0.188 -1.505 0.289
H 1.890 3.703 0.728
C 1.624 2.136 -0.387
H -1.942 1.349 -0.211
H 2.628 2.172 -0.809
C -2.748 -2.751 -2.103
H 3.460 -0.765 2.053
N -3.351 -3.463 -2.790
C 0.244 0.759 1.304
H -0.293 1.698 1.436
H -0.622 -3.395 -0.633
C -2.002 -1.871 -1.251
H -3.225 -0.164 -1.690

Frequencies (harmonic, cm-1): 20, 33, 58, 82, 126, 139, 200, 242, 251, 326, 355, 388, 392, 408, 423, 449, 476, 548, 554, 584, 655, 666, 712, 766, 814, 854, 860, 872, 940, 957, 979, 997, 1001, 1043, 1079, 1125, 1171, 1200, 1203, 1218, 1231, 1291, 1315, 1334, 1355, 1364, 1406, 1428, 1446, 1491, 1503, 1547, 1612, 1659, 1711, 2280, 3056, 3076, 3111, 3137, 3184, 3194, 3210, 3211, 3839, 3842
Zero-point energy: 117.2 kcal/mol
Entropy at 298.15 K (vibrations below 60 cm^-1 counted as 60): 480.3 J/(mol K)
Rotational constants (GHz): 1.404, 0.346, 0.300

### N#Cc1ccc(C/C(N)=N/O)cc1, C9H9N3O

22
C9H9N3O
H 0.038 -0.086 -2.493
C 0.013 -1.241 1.916
H 0.360 3.214 -0.863
C -1.982 -2.195 2.976
N 0.065 2.323 -1.226
N 2.322 1.683 -1.396
H 3.441 3.167 -1.170
H 1.676 -0.392 0.866
N -2.517 -2.634 3.905
C 1.069 1.404 -1.385
C -0.029 -0.609 -0.418
H 1.596 -0.578 -1.822
H -1.887 -0.941 -1.435
H 0.536 -1.332 2.857
C -2.006 -1.543 0.617
O 2.487 3.073 -1.153
H -3.036 -1.863 0.554
H -0.797 1.973 -0.845
C 0.647 -0.721 0.800
C -1.320 -1.654 1.825
C -1.356 -1.021 -0.496
C 0.682 -0.025 -1.614

Frequencies (harmonic, cm-1): 24, 40, 57, 122, 144, 251, 269, 290, 332, 346, 387, 408, 425, 436, 481, 546, 548, 556, 622, 657, 684, 714, 768, 833, 859, 866, 912, 932, 974, 981, 996, 1042, 1124, 1134, 1192, 1199, 1218, 1230, 1308, 1327, 1346, 1360, 1437, 1450, 1478, 1547, 1613, 1634, 1660, 1735, 2281, 3059, 3120, 3181, 3184, 3209, 3210, 3577, 3692, 3863
Zero-point energy: 107.0 kcal/mol
Entropy at 298.15 K (vibrations below 60 cm^-1 counted as 60): 454.1 J/(mol K)
Rotational constants (GHz): 2.259, 0.351, 0.334

### N#Cc1ccc(C/C(N)=N\O)cc1, C9H9N3O

22
C9H9N3O
C -1.777 -0.263 -1.266
N 2.355 1.544 0.761
H 2.814 2.242 0.197
H 0.254 -0.821 -1.668
H 3.557 -1.215 -2.082
C -2.696 0.113 -0.282
N 3.018 0.122 -0.901
H 1.521 -0.656 1.856
C -0.977 -0.064 1.391
C -4.055 0.399 -0.642
N -5.152 0.632 -0.930
C 1.388 -0.710 0.776
C -0.053 -0.438 0.419
O 2.907 -1.209 -1.377
C 2.291 0.306 0.137
H -0.667 0.007 2.425
C -2.296 0.212 1.049
H -2.097 -0.337 -2.295
H 1.680 -1.700 0.437
C -0.465 -0.534 -0.913
H 1.462 1.866 1.102
H -3.011 0.502 1.804

Frequencies (harmonic, cm-1): 29, 30, 63, 124, 143, 242, 254, 282, 337, 358, 380, 408, 413, 431, 461, 548, 552, 597, 608, 654, 711, 724, 766, 825, 857, 862, 887, 953, 973, 980, 999, 1042, 1126, 1157, 1194, 1200, 1218, 1231, 1308, 1321, 1345, 1368, 1433, 1448, 1487, 1547, 1612, 1646, 1660, 1728, 2281, 3075, 3140, 3180, 3188, 3209, 3210, 3541, 3646, 3853
Zero-point energy: 107.0 kcal/mol
Entropy at 298.15 K (vibrations below 60 cm^-1 counted as 60): 454.2 J/(mol K)
Rotational constants (GHz): 1.987, 0.388, 0.357